## Geometry and vibrations, computed (gas phase, Å, at the energy minimum)

### O=[N+]([O-])[C@H]1CCCc2nnc(/C=N\O)nc21, C8H9N5O3

Vibrational wavenumbers, cm⁻¹: 42, 50, 60, 91, 119, 157, 201, 237, 283, 322, 335, 376, 410, 427, 463, 485, 521, 560, 629, 658, 697, 720, 746, 779, 810, 840, 862, 880, 889, 896, 910, 942, 981, 1005, 1034, 1080, 1099, 1113, 1181, 1209, 1227, 1266, 1288, 1304, 1322, 1346, 1367, 1379, 1396, 1397, 1423, 1434, 1475, 1494, 1507, 1554, 1575, 1590, 1616, 1636, 3036, 3049, 3059, 3108, 3113, 3118, 3132, 3211, 3382
Zero-point energy: 5.077 eV
Entropy at 298.15 K (vibrations below 60 cm^-1 counted as 60): 479.6 J/(mol K)
Rotational constants (GHz): 1.100, 0.342, 0.284

25
O=[N+]([O-])[C@H]1CCCc2nnc(/C=N\O)nc21
O 1.045 -2.221 -0.941
N -0.125 -2.486 -0.714
O -0.673 -3.549 -0.945
C -0.973 -1.434 -0.032
C -1.091 -1.811 1.439
C 0.224 -1.558 2.169
C 0.571 -0.074 2.145
C 0.409 0.531 0.781
N 0.973 1.713 0.568
N 0.825 2.286 -0.619
C 0.103 1.675 -1.564
C -0.055 2.328 -2.862
N 0.404 3.463 -3.265
O 1.148 4.210 -2.409
N -0.503 0.483 -1.412
C -0.334 -0.090 -0.239
H -1.928 -1.478 -0.548
H -1.883 -1.197 1.874
H -1.405 -2.850 1.511
H 1.023 -2.135 1.700
H 0.147 -1.900 3.200
H -0.086 0.471 2.829
H 1.590 0.108 2.482
H -0.636 1.786 -3.595
H 1.231 3.729 -1.556

### O=[N+]([O-])[C@H]1CCNc2ccc(CCO)nc21, C10H13N3O3

Vibrational wavenumbers, cm⁻¹: 18, 40, 53, 88, 120, 131, 191, 208, 245, 299, 321, 364, 368, 422, 437, 458, 469, 507, 522, 600, 612, 628, 650, 699, 732, 763, 792, 832, 841, 884, 892, 903, 922, 975, 979, 992, 1042, 1076, 1096, 1103, 1132, 1159, 1200, 1206, 1221, 1224, 1258, 1274, 1287, 1317, 1326, 1341, 1374, 1387, 1392, 1400, 1401, 1452, 1459, 1474, 1484, 1509, 1514, 1517, 1538, 1610, 1629, 1655, 3007, 3012, 3031, 3065, 3079, 3099, 3104, 3124, 3134, 3176, 3198, 3606, 3734
Zero-point energy: 6.409 eV
Entropy at 298.15 K (vibrations below 60 cm^-1 counted as 60): 493.1 J/(mol K)
Rotational constants (GHz): 0.786, 0.440, 0.316

29
O=[N+]([O-])[C@H]1CCNc2ccc(CCO)nc21
O 1.245 1.010 -2.165
N 0.723 1.936 -1.565
O 1.039 3.110 -1.663
C -0.465 1.634 -0.668
C -1.726 1.890 -1.485
C -1.949 0.767 -2.483
N -2.098 -0.482 -1.754
C -1.185 -0.767 -0.750
C -1.055 -2.061 -0.233
C -0.175 -2.292 0.802
C 0.568 -1.233 1.338
C 1.521 -1.448 2.485
C 2.692 -0.474 2.494
O 2.292 0.844 2.808
N 0.440 -0.000 0.851
C -0.397 0.227 -0.168
H -0.364 2.344 0.148
H -1.651 2.852 -1.988
H -2.567 1.930 -0.792
H -1.115 0.729 -3.191
H -2.864 0.947 -3.044
H -2.334 -1.276 -2.325
H -1.641 -2.869 -0.652
H -0.056 -3.288 1.205
H 1.899 -2.472 2.441
H 0.982 -1.344 3.430
H 3.406 -0.772 3.259
H 3.202 -0.507 1.525
H 1.634 1.067 2.139

### O=[N+]([O-])[C@H]1CCO[C@H]1[C@H](O)C1(B(O)O)CCCC1, C10H18BNO6

Vibrational wavenumbers, cm⁻¹: 34, 50, 74, 94, 99, 116, 124, 133, 170, 188, 203, 209, 242, 275, 293, 315, 324, 360, 370, 446, 468, 480, 544, 575, 608, 655, 668, 673, 685, 694, 697, 740, 798, 823, 849, 869, 883, 907, 916, 936, 958, 970, 974, 1002, 1015, 1034, 1051, 1064, 1072, 1085, 1108, 1116, 1124, 1143, 1158, 1212, 1231, 1234, 1235, 1246, 1267, 1277, 1292, 1306, 1310, 1325, 1339, 1342, 1346, 1354, 1363, 1378, 1396, 1406, 1408, 1423, 1428, 1475, 1487, 1499, 1501, 1524, 1528, 1609, 2999, 3003, 3040, 3050, 3056, 3068, 3070, 3081, 3092, 3095, 3103, 3124, 3136, 3140, 3158, 3782, 3850, 3853
Zero-point energy: 8.177 eV
Entropy at 298.15 K (vibrations below 60 cm^-1 counted as 60): 552.6 J/(mol K)
Rotational constants (GHz): 0.783, 0.311, 0.278

36
O=[N+]([O-])[C@H]1CCO[C@H]1[C@H](O)C1(B(O)O)CCCC1
O -4.080 0.454 0.043
N -3.361 -0.526 0.040
O -3.277 -1.334 0.958
C -2.494 -0.813 -1.159
C -2.780 0.137 -2.309
C -1.740 1.220 -2.089
O -0.583 0.491 -1.690
C -0.982 -0.605 -0.873
C -0.537 -0.365 0.568
O -1.261 0.745 1.121
C 0.961 -0.070 0.629
B 1.316 1.328 -0.060
O 0.665 2.486 0.247
O 2.407 1.397 -0.878
C 1.798 -1.232 0.063
C 3.165 -1.146 0.772
C 2.957 -0.212 1.984
C 1.442 -0.040 2.095
H -2.707 -1.855 -1.373
H -2.576 -0.385 -3.243
H -3.805 0.494 -2.309
H -2.047 1.911 -1.301
H -1.484 1.776 -2.986
H -0.448 -1.485 -1.235
H -0.749 -1.266 1.151
H -1.825 0.430 1.829
H -0.118 2.292 0.774
H 2.540 2.295 -1.191
H 1.310 -2.180 0.316
H 1.898 -1.187 -1.020
H 3.502 -2.134 1.083
H 3.918 -0.739 0.101
H 3.396 -0.606 2.899
H 3.422 0.755 1.791
H 1.006 -0.895 2.625
H 1.152 0.864 2.629

### O=[N+]([O-])[C@H]1CCO[C@@H]1[C@@H](O)C1(B(O)O)CCCC1, C10H18BNO6

Vibrational wavenumbers, cm⁻¹: 30, 38, 44, 82, 93, 97, 112, 130, 166, 190, 214, 220, 255, 271, 297, 316, 334, 370, 443, 464, 481, 491, 511, 541, 544, 596, 634, 646, 674, 690, 712, 750, 798, 806, 851, 868, 902, 906, 925, 943, 964, 970, 989, 1002, 1008, 1021, 1038, 1058, 1070, 1090, 1104, 1120, 1138, 1160, 1172, 1212, 1223, 1229, 1238, 1246, 1273, 1275, 1290, 1306, 1314, 1321, 1329, 1344, 1352, 1360, 1369, 1384, 1400, 1403, 1416, 1417, 1459, 1496, 1498, 1502, 1511, 1531, 1532, 1601, 3022, 3025, 3030, 3036, 3046, 3056, 3065, 3079, 3089, 3096, 3110, 3114, 3115, 3126, 3151, 3746, 3850, 3889
Zero-point energy: 8.172 eV
Entropy at 298.15 K (vibrations below 60 cm^-1 counted as 60): 557.8 J/(mol K)
Rotational constants (GHz): 0.752, 0.292, 0.253

36
O=[N+]([O-])[C@H]1CCO[C@@H]1[C@@H](O)C1(B(O)O)CCCC1
O -1.850 0.664 -3.330
N -2.653 1.107 -2.521
O -3.832 1.320 -2.746
C -2.108 1.443 -1.168
C -3.176 1.625 -0.105
C -2.431 1.177 1.140
O -1.635 0.076 0.704
C -1.209 0.313 -0.641
C 0.274 0.669 -0.669
O 0.482 1.993 -0.198
C 1.094 -0.366 0.104
B 0.728 -0.349 1.654
O 0.839 0.852 2.316
O 0.465 -1.443 2.423
C 0.962 -1.770 -0.517
C 2.262 -2.520 -0.146
C 3.243 -1.438 0.356
C 2.608 -0.110 -0.056
H -1.518 2.343 -1.326
H -4.012 0.959 -0.308
H -3.547 2.645 -0.046
H -3.084 0.818 1.931
H -1.791 1.972 1.533
H -1.372 -0.603 -1.209
H 0.590 0.665 -1.717
H 0.604 1.950 0.758
H 0.639 0.765 3.251
H 0.377 -2.251 1.917
H 0.892 -1.670 -1.604
H 0.062 -2.300 -0.200
H 2.090 -3.275 0.621
H 2.659 -3.046 -1.013
H 4.246 -1.565 -0.046
H 3.324 -1.483 1.443
H 2.815 0.099 -1.110
H 2.966 0.736 0.526

### O=[N+]([O-])[C@H]1CCOCN1, C4H8N2O3

Vibrational wavenumbers, cm⁻¹: 39, 125, 190, 322, 330, 419, 429, 502, 518, 579, 591, 737, 806, 858, 865, 927, 954, 1011, 1068, 1098, 1144, 1170, 1202, 1257, 1275, 1327, 1338, 1362, 1381, 1397, 1416, 1450, 1474, 1509, 1513, 1538, 1606, 2969, 2993, 3084, 3104, 3129, 3135, 3149, 3570
Zero-point energy: 3.773 eV
Entropy at 298.15 K (vibrations below 60 cm^-1 counted as 60): 364.0 J/(mol K)
Rotational constants (GHz): 2.814, 1.479, 1.216

17
O=[N+]([O-])[C@H]1CCOCN1
O 0.596 1.405 1.989
N -0.359 1.325 1.234
O -1.054 2.261 0.877
C -0.762 -0.104 0.736
C -1.146 -0.024 -0.731
C 0.103 0.095 -1.586
O 1.007 -0.956 -1.289
C 1.411 -0.877 0.048
N 0.267 -1.051 0.936
H -1.620 -0.322 1.368
H -1.665 -0.949 -0.976
H -1.816 0.815 -0.896
H 0.594 1.062 -1.416
H -0.137 0.013 -2.643
H 1.913 0.086 0.219
H 2.109 -1.688 0.228
H 0.560 -1.091 1.902